Computed conformers of C=CCC[S@@](C)=O (isolated molecules, atoms numbered as in the SMILES, hydrogens last, machine-learned potential, ±0.4 kJ/mol):

conformer  shape                                                    energy above the lowest (kJ/mol)
1          C1-C2-C3-C4 116°; C2-C3-C4-S5 175°; C3-C4-S5-C6 -174°    0.0
2          C1-C2-C3-C4 114°; C2-C3-C4-S5 -67°; C3-C4-S5-C6 -170°    0.0
3          C1-C2-C3-C4 -117°; C2-C3-C4-S5 -179°; C3-C4-S5-C6 -174°  0.5
4          C1-C2-C3-C4 0°; C2-C3-C4-S5 179°; C3-C4-S5-C6 -175°      1.1
5          C1-C2-C3-C4 -118°; C2-C3-C4-S5 -163°; C3-C4-S5-C6 -65°   2.0